# Calculated enthalpies of isomers (isolated molecules, 298.15 K)

## C12H18O (±0.02 eV)

isomer: relative enthalpy (eV)
Cc1cccc(OCC(C)(C)C)c1: 0.000
CC#C[C@H]1CC[C@H](CC(C)=O)CC1: 1.214
C#C[C@@H]1CCC(=O)[C@@H](C(C)(C)C)C1: 1.429
C=C[C@@H](O/C=C/C(=C)C)C1CCC1: 2.696
CCCCCc1ccc(OC)cc1: 0.346
C=C[C@@H](C[C@H](C=C)C(C)=O)C(=C)C: 1.701

## C14H15NO2S (±0.012 eV)

CS(=O)(=O)[C@@H]1CCC=C[C@@H]1c1ccc(C#N)cc1: 0.033
CS(=O)(=O)[C@@H]1CCC=C[C@H]1c1ccc(C#N)cc1: 0.000

## C8H12N4O (±0.02 eV)

CC(C)(C)/C=C/C(=O)c1nn[nH]n1: 3.133
CC(=O)Nc1nccc(N(C)C)n1: 0.813
CCc1nc(N)cc(NC(C)=O)n1: 0.000
CC(C)(C)C(=O)c1ncc(N)nn1: 2.412
NC(N)C(=O)NCc1ccncc1: 1.064
CC(C)(C)COc1n[nH]c(C#N)n1: 2.169

## C16H16N2O (±0.013 eV)

C[C@@H](c1c[nH]c2ccccc12)[C@@H]1COc2[nH]ccc21: 0.020
C[C@@H](c1c[nH]c2ccccc12)[C@H]1COc2[nH]ccc21: 0.000

## C7H7Br (±0.016 eV)

C#CCC[C@@H](Br)C#C: 3.598
Cc1ccc(Br)cc1: 0.000
C#CCC(Br)CC#C: 3.517
BrC1C=CC=CC=C1: 1.350

## C13H16S (±0.01 eV)

CS[C@@H]1CCC=C[C@H]1c1ccccc1: 0.000
CS[C@@H]1CCC=C[C@@H]1c1ccccc1: 0.046